## Bond dissociation enthalpies of CCC1CC(O)CO1, calculated (isolated molecules, 298.15 K, ±0.02 eV)

bond	radicals formed	bond dissociation enthalpy (eV)
O-H	CCC1CC([O])CO1 + hydrogen atom, [H]	4.587
C-H	[CH2]CC1CC(O)CO1 + hydrogen atom, [H]	4.410
C-H	C[CH]C1CC(O)CO1 + hydrogen atom, [H]	4.325
C-H	CCC1[CH]C(O)CO1 + hydrogen atom, [H]	4.287
C-H	CCC1C[C](O)CO1 + hydrogen atom, [H]	4.175
C-O	CCC1C[CH]CO1 + hydroxyl radical, [OH]	4.090
C-H	CC[C]1CC(O)CO1 + hydrogen atom, [H]	4.048
C-H	CCC1CC(O)[CH]O1 + hydrogen atom, [H]	4.018
C-C	methyl radical, [CH3] + [CH2]C1CC(O)CO1	3.941
C-C	ethyl radical, [CH2]C + OC1C[CH]OC1	3.693